Reaction energies, computed (isolated molecules, 298.15 K, ±0.6 kcal/mol)

reaction: heat of reaction (kcal/mol)
CC(=O)CNCC(=O)O + methane (C) -> acetaldehyde (CC=O) + CCNCC(=O)O: 9.1
CC(=O)CNCC(=O)O + hydrogen ([H][H]) -> CC(O)CNCC(=O)O: -16.0
CC(=O)CNCC(=O)O + methylamine (CN) -> CN=C(C)CNCC(=O)O + water (O): 0.7
CC(=O)CNCC(=O)O + hydroxylamine (NO) -> CC(CNCC(=O)O)=NO + water (O): -10.8
CC(=O)NNCC(=O)O + methylamine (CN) -> CNC(=O)CNNC(C)=O + water (O): -7.8
CC(=O)NNCC(=O)O -> CNNC(C)=O + carbon dioxide (O=C=O): -6.2
CC(=O)NNCC(=O)O + methanol (CO) -> COC(=O)CNNC(C)=O + water (O): -5.0
CC(=O)NNCC(=O)O + chlorine (ClCl) -> CC(=O)NNC(Cl)C(=O)O + hydrogen chloride (Cl): -28.0
CC(=O)ONCC(=O)O + methanol (CO) -> COC(=O)CNOC(C)=O + water (O): -4.5
CC(=O)ONCC(=O)O + chlorine (ClCl) -> O=C(O)CNOC(=O)CCl + hydrogen chloride (Cl): -22.3
CC(=O)ONCC(=O)O + chlorine (ClCl) -> CC(=O)ONC(Cl)C(=O)O + hydrogen chloride (Cl): -27.0
CC(=O)ONCC(=O)O + methylamine (CN) -> CNC(=O)CNOC(C)=O + water (O): -9.0
CC(C)NCC(=O)O + methylamine (CN) -> CNC(=O)CNC(C)C + water (O): -8.2
CC(C)NCC(=O)O + chlorine (ClCl) -> CC(CCl)NCC(=O)O + hydrogen chloride (Cl): -27.9
CC(C)NCC(=O)O + methanol (CO) -> COC(=O)CNC(C)C + water (O): -4.8
CC(C)NCC(=O)O + methane (C) -> CCNC(C)C + formic acid (O=CO): 9.6
CCNCC(=O)O + methane (C) -> acetic acid (CC(=O)O) + CCNC: 3.7
CCNCC(=O)O + chlorine (ClCl) -> CC(Cl)NCC(=O)O + hydrogen chloride (Cl): -36.3
CCNCC(=O)O + chlorine (ClCl) -> CCNC(Cl)C(=O)O + hydrogen chloride (Cl): -30.9
CCNCC(=O)O + methylamine (CN) -> CCNCC(=O)NC + water (O): -8.4
COC(=O)NCC(=O)O + water (O) -> methanol (CO) + O=C(O)CNC(=O)O: 4.2
COC(=O)NCC(=O)O + methanol (CO) -> COC(=O)CNC(=O)OC + water (O): -5.2
COC(=O)NCC(=O)O + chlorine (ClCl) -> O=C(O)CNC(=O)OCCl + hydrogen chloride (Cl): -28.3
COC(=O)NCC(=O)O + methane (C) -> CCNC(=O)OC + formic acid (O=CO): 8.3
COCNCC(=O)O + chlorine (ClCl) -> COC(Cl)NCC(=O)O + hydrogen chloride (Cl): -33.2
COCNCC(=O)O + methane (C) -> CCNCOC + formic acid (O=CO): 9.1
COCNCC(=O)O + chlorine (ClCl) -> COCNC(Cl)C(=O)O + hydrogen chloride (Cl): -28.2
COCNCC(=O)O -> CNCOC + carbon dioxide (O=C=O): -5.6
CONCC(=O)O + methylamine (CN) -> CNC(=O)CNOC + water (O): -8.1
CONCC(=O)O + methane (C) -> CCNOC + formic acid (O=CO): 8.0
CONCC(=O)O + methane (C) -> acetic acid (CC(=O)O) + CNOC: 2.7
CONCC(=O)O + chlorine (ClCl) -> O=C(O)CNOCCl + hydrogen chloride (Cl): -32.6